Calculated isomers (isolated molecules, 298.15 K)

C6H11ClN3OPS (±1 kJ/mol):

isomer	ΔH relative to the lowest isomer listed (kJ/mol)
CP(C)[C@@]1(NC#N)CSN[C@]1(O)Cl	0.0
CP(C)[C@@]1(NC#N)CSN[C@@]1(O)Cl	8.1

C6H13N2O3P (±2 kJ/mol):

isomer	ΔH relative to the lowest isomer listed (kJ/mol)
CN(C[N+](=O)[O-])C(=O)CP(C)C	0.0
CN(CP(C)C)C(=O)C[N+](=O)[O-]	29.4

C13H19F (±3 kJ/mol):

isomer	ΔH relative to the lowest isomer listed (kJ/mol)
Cc1ccc(C[C@@H](F)C(C)(C)C)cc1	0.0
Cc1ccc([C@@H](F)CC(C)(C)C)cc1	7.3
CC(C)C[C@@H](CCF)c1ccccc1	27.8

C16H14O2 (±3 kJ/mol):

isomer	ΔH relative to the lowest isomer listed (kJ/mol)
O=C(Oc1ccccc1)c1ccc2c(c1)CCC2	0.0
O=C1O[C@@H](c2ccccc2)C[C@H]1c1ccccc1	7.1
O=C(O)Cc1cccc(/C=C/c2ccccc2)c1	12.6
CC(=O)CC(=O)c1cccc(-c2ccccc2)c1	25.6
O=C(/C=C(\O)c1ccccc1)Cc1ccccc1	34.0
O=C(O)c1cc(-c2ccccc2)ccc1C1CC1	50.9
C=CCOC(=O)c1cccc(-c2ccccc2)c1	63.2
OCc1ccc2cc(Cc3ccccc3)oc2c1	69.6
COc1ccc(C(=C=O)Cc2ccccc2)cc1	163.2
C=C/C=C(/C(=O)c1ccco1)c1ccc(C)cc1	195.9
COc1ccc(C=C=COc2ccccc2)cc1	285.4
COc1ccc(CC#COc2ccccc2)cc1	329.6

C6H9NO5 (±0.9 kJ/mol):

isomer	ΔH relative to the lowest isomer listed (kJ/mol)
O=C(/C=C/[N+](=O)[O-])OCCCO	0.0
O=C(/C=C\[N+](=O)[O-])OCCCO	10.7

C11H19NS (±1 kJ/mol):

isomer	ΔH relative to the lowest isomer listed (kJ/mol)
C1CC[C@@H]2S[C@@H]3NCC[C@@H]3C[C@H]2C1	0.0
C1CC[C@@H]2S[C@@H]3NCC[C@H]3C[C@H]2C1	7.3
C1CC[C@@H]2S[C@@H]3NCC[C@H]3C[C@@H]2C1	17.4
C1CC[C@@H]2S[C@@H]3NCC[C@@H]3C[C@@H]2C1	24.8